Computed positions (nm), relaxed molecules. Atoms in the order of the SMILES, hydrogens last

33
C12H18N2O
C -0.0527 0.1524 -0.3758
N -0.0454 0.2075 -0.2415
C -0.1718 0.1952 -0.1711
C 0.0652 0.1602 -0.1672
O 0.0521 0.0170 -0.1435
C 0.1488 -0.0385 -0.0685
N 0.2466 0.0309 -0.0264
C 0.1218 -0.1846 -0.0454
C -0.0140 -0.2094 0.0220
C -0.0237 -0.1420 0.1561
C -0.0774 -0.0139 0.1679
C -0.0816 0.0504 0.2911
C -0.0319 -0.0128 0.4046
C 0.0219 -0.1406 0.3940
C 0.0260 -0.2045 0.2706
H -0.0766 0.0454 -0.3765
H -0.1295 0.2054 -0.4319
H 0.0428 0.1670 -0.4260
H -0.2039 0.0909 -0.1595
H -0.2489 0.2488 -0.2261
H -0.1626 0.2399 -0.0722
H 0.1580 0.1768 -0.2215
H 0.0706 0.2093 -0.0703
H 0.3081 -0.0271 0.0297
H 0.2020 -0.2253 0.0160
H 0.1237 -0.2354 -0.1420
H -0.0274 -0.3170 0.0336
H -0.0930 -0.1733 -0.0436
H -0.1161 0.0353 0.0797
H -0.1237 0.1497 0.2985
H -0.0353 0.0370 0.5005
H 0.0602 -0.1907 0.4819
H 0.0674 -0.3042 0.2630

Bonds of each atom but hydrogen, with their lengths:
C1: N2 0.1453, H16 0.1096, H17 0.1089, H18 0.1089
N2: C1 0.1453, C3 0.1452, C4 0.1414
C3: N2 0.1452, H19 0.1097, H20 0.1088, H21 0.1089
C4: N2 0.1414, O5 0.1457, H22 0.1088, H23 0.1088
O5: C4 0.1457, C6 0.1344
C6: O5 0.1344, N7 0.1271, C8 0.1504
N7: C6 0.1271, H24 0.1015
C8: C6 0.1504, C9 0.1536, H25 0.1089, H26 0.1092
C9: C8 0.1536, C10 0.1504, H27 0.1090, H28 0.1088
C10: C9 0.1504, C11 0.1394, C15 0.1396
C11: C10 0.1394, C12 0.1390, H29 0.1082
C12: C11 0.1390, C13 0.1391, H30 0.1081
C13: C12 0.1391, C14 0.1391, H31 0.1081
C14: C13 0.1391, C15 0.1390, H32 0.1082
C15: C10 0.1396, C14 0.1390, H33 0.1082

Double bond: C6=N7
Aromatic bonds: C10:C11, C10:C15, C11:C12, C12:C13, C13:C14, C14:C15

SMILES: CN(C)COC(=N)CCc1ccccc1


16
C4H8N2O2
C -0.1768 0.0629 -0.0416
N -0.0395 0.0832 -0.0834
C 0.0734 0.0516 0.0011
C 0.0833 -0.0954 0.0296
C 0.1401 -0.1431 0.1553
O -0.0013 -0.1442 0.1342
N -0.0120 0.1334 -0.2030
O -0.1107 0.1585 -0.2708
H -0.2299 0.1579 -0.0414
H -0.2274 -0.0036 -0.1112
H -0.1753 0.0191 0.0577
H 0.1619 0.0859 -0.0523
H 0.0654 0.1057 0.0955
H 0.0877 -0.1601 -0.0573
H 0.1864 -0.2408 0.1590
H 0.1746 -0.0712 0.2284

Bonds of each atom but hydrogen, with their lengths:
C1: N2 0.1450, H9 0.1088, H10 0.1088, H11 0.1085
N2: C1 0.1450, C3 0.1445, N7 0.1326
C3: N2 0.1445, C4 0.1501, H12 0.1089, H13 0.1091
C4: C3 0.1501, C5 0.1460, O6 0.1431, H14 0.1084
C5: C4 0.1460, O6 0.1430, H15 0.1082, H16 0.1082
O6: C4 0.1431, C5 0.1430
N7: N2 0.1326, O8 0.1223
O8: N7 0.1223

Double bond: N7=O8

SMILES: CN(C[C@H]1CO1)N=O